Conformers of CSC/C=C/C(=O)CF, calculated (isolated molecules, atoms numbered as in the SMILES, hydrogens last, from a machine-learned potential, ±0.1 kcal/mol):

conformer	shape	energy above the lowest (kcal/mol)
1	C1-S2-C3-C4 67°; S2-C3-C4-C5 -112°; C4-C5-C6-O7 -2°; C5-C6-C8-F9 3°	0.00
2	C1-S2-C3-C4 -69°; S2-C3-C4-C5 110°; C4-C5-C6-O7 169°; C5-C6-C8-F9 -36°	1.00
3	C1-S2-C3-C4 64°; S2-C3-C4-C5 -116°; C4-C5-C6-O7 166°; C5-C6-C8-F9 -40°	1.13
4	C1-S2-C3-C4 -71°; S2-C3-C4-C5 -114°; C4-C5-C6-O7 0°; C5-C6-C8-F9 1°	1.48
5	C1-S2-C3-C4 -170°; S2-C3-C4-C5 -113°; C4-C5-C6-O7 1°; C5-C6-C8-F9 -3°	1.86